# Computed conformers (gas phase, atoms numbered as in the SMILES, hydrogens last, machine-learned potential, ±0.1 kcal/mol)

## C=Cc1cc(CC)cc(CC)n1

| conformer | shape | relative energy (kcal/mol) |
| --- | --- | --- |
| 1 | C1-C2-C3-C4 178°; C4-C5-C6-C7 -85°; C8-C9-C10-C11 107° | 0.00 |
| 2 | C1-C2-C3-C4 178°; C4-C5-C6-C7 89°; C8-C9-C10-C11 -152° | 0.64 |
| 3 | C1-C2-C3-C4 178°; C4-C5-C6-C7 -177°; C8-C9-C10-C11 108° | 0.65 |
| 4 | C1-C2-C3-C4 -4°; C4-C5-C6-C7 90°; C8-C9-C10-C11 108° | 0.69 |
| 5 | C1-C2-C3-C4 -1°; C4-C5-C6-C7 89°; C8-C9-C10-C11 -107° | 0.70 |

## O=C(O)[C@@H]1CO[C@@H](Cc2ccccc2)C1

| conformer | shape | relative energy (kcal/mol) |
| --- | --- | --- |
| 1 | O1-C2-O3-H16 0°; O1-C2-C4-C5 56°; O6-C7-C8-C9 66°; C7-C8-C9-C10 98° | 0.00 |
| 2 | O1-C2-O3-H16 -1°; O1-C2-C4-C5 109°; O6-C7-C8-C9 61°; C7-C8-C9-C10 101° | 0.02 |
| 3 | O1-C2-O3-H16 0°; O1-C2-C4-C5 104°; O6-C7-C8-C9 -68°; C7-C8-C9-C10 -97° | 0.69 |
| 4 | O1-C2-O3-H16 1°; O1-C2-C4-C5 33°; O6-C7-C8-C9 178°; C7-C8-C9-C10 -104° | 0.71 |
| 5 | O1-C2-O3-H16 -1°; O1-C2-C4-C5 109°; O6-C7-C8-C9 -178°; C7-C8-C9-C10 -104° | 1.16 |

## O=C(O)[C@@H]1CO[C@H](Cc2ccccc2)C1

| conformer | shape | relative energy (kcal/mol) |
| --- | --- | --- |
| 1 | O1-C2-O3-H16 -1°; O1-C2-C4-C5 112°; O6-C7-C8-C9 176°; C7-C8-C9-C10 101° | 0.00 |
| 2 | O1-C2-O3-H16 -1°; O1-C2-C4-C5 99°; O6-C7-C8-C9 -61°; C7-C8-C9-C10 80° | 0.77 |
| 3 | O1-C2-O3-H16 -1°; O1-C2-C4-C5 106°; O6-C7-C8-C9 67°; C7-C8-C9-C10 97° | 0.90 |
| 4 | O1-C2-O3-H16 1°; O1-C2-C4-C5 23°; O6-C7-C8-C9 -64°; C7-C8-C9-C10 76° | 1.03 |
| 5 | O1-C2-O3-H16 -1°; O1-C2-C4-C5 100°; O6-C7-C8-C9 177°; C7-C8-C9-C10 -80° | 1.10 |

## C[C@@H](CCC(=O)O)OC(=O)CO

| conformer | shape | relative energy (kcal/mol) |
| --- | --- | --- |
| 1 | C1-C2-C3-C4 -178°; C2-C3-C4-C5 69°; C3-C4-C5-O6 12°; C4-C5-O7-H21 -179°; C1-C2-O8-C9 81°; hydrogen bond O12-H···O10 2.07 Å | 0.00 |
| 2 | C1-C2-C3-C4 -179°; C2-C3-C4-C5 178°; C3-C4-C5-O6 -1°; C4-C5-O7-H21 180°; C1-C2-O8-C9 84°; hydrogen bond O12-H···O10 2.07 Å | 0.48 |
| 3 | C1-C2-C3-C4 59°; C2-C3-C4-C5 177°; C3-C4-C5-O6 3°; C4-C5-O7-H21 -180°; C1-C2-O8-C9 81°; hydrogen bond O12-H···O10 2.08 Å | 1.32 |
| 4 | C1-C2-C3-C4 59°; C2-C3-C4-C5 177°; C3-C4-C5-O6 7°; C4-C5-O7-H21 -179°; C1-C2-O8-C9 154°; hydrogen bond O12-H···O10 2.07 Å | 1.58 |
| 5 | C1-C2-C3-C4 -65°; C2-C3-C4-C5 -174°; C3-C4-C5-O6 -1°; C4-C5-O7-H21 180°; C1-C2-O8-C9 81°; hydrogen bond O12-H···O10 2.07 Å | 1.60 |

## CC(=O)N[C@@H]1CCN[C@@H]1OCc1nnc(O)cc1/C=N\O

| conformer | shape | relative energy (kcal/mol) |
| --- | --- | --- |
| 1 | C1-C2-N4-C5 -176°; C2-N4-C5-C6 -142°; N8-C9-O10-C11 61°; C9-O10-C11-C12 58°; O10-C11-C12-N13 -129°; hydrogen bond O21-H···O3 1.88 Å | 0.00 |
| 2 | C1-C2-N4-C5 179°; C2-N4-C5-C6 -87°; N8-C9-O10-C11 66°; C9-O10-C11-C12 -159°; O10-C11-C12-N13 -118° | 2.32 |
| 3 | C1-C2-N4-C5 -177°; C2-N4-C5-C6 -96°; N8-C9-O10-C11 163°; C9-O10-C11-C12 73°; O10-C11-C12-N13 -114° | 4.87 |
| 4 | C1-C2-N4-C5 177°; C2-N4-C5-C6 -81°; N8-C9-O10-C11 77°; C9-O10-C11-C12 -71°; O10-C11-C12-N13 121° | 5.09 |
| 5 | C1-C2-N4-C5 21°; C2-N4-C5-C6 -157°; N8-C9-O10-C11 65°; C9-O10-C11-C12 153°; O10-C11-C12-N13 127° | 6.88 |

## CC(=O)N[C@@H]1CCN[C@H]1OCc1nnc(O)cc1/C=N/O

| conformer | shape | relative energy (kcal/mol) |
| --- | --- | --- |
| 1 | C1-C2-N4-C5 176°; C2-N4-C5-C6 -176°; N8-C9-O10-C11 -70°; C9-O10-C11-C12 161°; O10-C11-C12-N13 118° | 0.00 |
| 2 | C1-C2-N4-C5 178°; C2-N4-C5-C6 -177°; N8-C9-O10-C11 -66°; C9-O10-C11-C12 -65°; O10-C11-C12-N13 117° | 0.41 |
| 3 | C1-C2-N4-C5 -174°; C2-N4-C5-C6 -169°; N8-C9-O10-C11 -159°; C9-O10-C11-C12 76°; O10-C11-C12-N13 5° | 2.26 |
| 4 | C1-C2-N4-C5 9°; C2-N4-C5-C6 -156°; N8-C9-O10-C11 -69°; C9-O10-C11-C12 162°; O10-C11-C12-N13 115° | 3.14 |
| 5 | C1-C2-N4-C5 8°; C2-N4-C5-C6 -164°; N8-C9-O10-C11 -161°; C9-O10-C11-C12 70°; O10-C11-C12-N13 -118° | 4.77 |